Conformers of C[C@@H](C[C@@H]1CO1)OC(=O)CCCO, computed (gas phase, atoms numbered as in the SMILES, hydrogens last, ±0.4 kJ/mol)

conformer: shape | relative energy (kJ/mol)
1: C1-C2-C3-C4 -71°; C2-C3-C4-C5 149°; C1-C2-O7-C8 156°; C2-O7-C8-O9 -3°; O7-C8-C10-C11 -169°; hydrogen bond O13-H···O9 2.14 Å | 0.00
2: C1-C2-C3-C4 -69°; C2-C3-C4-C5 150°; C1-C2-O7-C8 156°; C2-O7-C8-O9 2°; O7-C8-C10-C11 102°; hydrogen bond O13-H···O9 1.96 Å | 3.31
3: C1-C2-C3-C4 66°; C2-C3-C4-C5 142°; C1-C2-O7-C8 168°; C2-O7-C8-O9 -13°; O7-C8-C10-C11 -180°; hydrogen bond O13-H···O9 1.97 Å | 4.31
4: C1-C2-C3-C4 -69°; C2-C3-C4-C5 150°; C1-C2-O7-C8 157°; C2-O7-C8-O9 0°; O7-C8-C10-C11 176° | 6.93
5: C1-C2-C3-C4 57°; C2-C3-C4-C5 -99°; C1-C2-O7-C8 152°; C2-O7-C8-O9 0°; O7-C8-C10-C11 -173°; hydrogen bond O13-H···O9 1.89 Å | 8.36